Calculated tautomeric equilibria (gas phase, 298.15 K, ±0.6 kcal/mol)

tautomer A: tautomer B, ΔH (A to B) (kcal/mol), ΔG (A to B) (kcal/mol)
- NC(C=CO)CCO: NC(CC=O)CCO, -4.3, -4.4
- CC(O)=NCOC(O)=C(O)C(=N)O: CC(=O)NCOC(=O)C(O)C(N)=O, -46.4, -47.1
- CC(=O)NCOC(=O)C(=O)C(N)O: CC(=O)NCOC(=O)C(O)C(N)=O, -23.2, -22.0
- C=C(O)NCOC(=O)C(O)=C(N)O: CC(=O)NCOC(=O)C(O)C(N)=O, -37.4, -37.4
- CC(O)=NCOC(O)=C(O)C(N)=O: CC(=O)NCOC(=O)C(O)C(N)=O, -28.7, -29.8
- CC=C1C=C(C(F)(F)F)N=N1: C=Cc1cc(C(F)(F)F)n[nH]1, -20.6, -20.4
- C=Cc1cc(C(F)(F)F)[nH]n1: C=Cc1cc(C(F)(F)F)n[nH]1, -0.8, -0.9
- O=S(=O)(CBr)NC=C(O)O: O=C(O)CNS(=O)(=O)CBr, -20.9, -21.1
- CC(O)=NC1CC(Cl)CCC1C(C)(C)C: CC(=O)NC1CC(Cl)CCC1C(C)(C)C, -13.3, -13.5
- C=C(O)NC1CC(Cl)CCC1C(C)(C)C: CC(=O)NC1CC(Cl)CCC1C(C)(C)C, -25.9, -26.1
- CSc1cccc(NC(O)=CC(C)(C)C)c1: CSc1cccc(NC(=O)CC(C)(C)C)c1, -25.8, -25.7
- CSc1cccc(N=C(O)CC(C)(C)C)c1: CSc1cccc(NC(=O)CC(C)(C)C)c1, -10.8, -11.1